A relaxed molecule, computed positions (Å). Atoms in the order of the SMILES, hydrogens last

atom  x (Å)  y (Å)  z (Å)
Si1   -1.05  1.38   1.60
C2    -1.28  -0.16  0.56
C3    -2.18  0.08   -0.69
C4    -0.90  0.21   -1.54
C5    -0.12  -0.51  -0.42
C6    1.28   -0.07  -0.11
C7    2.16   -0.95  0.73
C8    2.44   -0.79  -0.74
H9    0.01   1.21   2.61
H10   -0.71  2.54   0.74
H11   -2.32  1.68   2.29
H12   -1.59  -0.97  1.22
H13   -2.75  -0.81  -0.95
H14   -2.86  0.93   -0.67
H15   -0.90  -0.23  -2.53
H16   -0.59  1.25   -1.62
H17   -0.12  -1.59  -0.60
H18   1.41   1.00   0.02
H19   2.83   -0.48  1.43
H20   1.74   -1.89  1.06
H21   3.30   -0.22  -1.03
H22   2.21   -1.63  -1.39

SMILES: [SiH3][C@H]1CC[C@H]1C1CC1